Calculated heats of reaction (isolated molecules, 298.15 K, ±0.6 kcal/mol)

reaction                                   heat of reaction (kcal/mol)
c1cn[nH]c1 + ClCl → Clc1ccn[nH]1 + Cl      -26.0
CSCC(=O)NCF + ClCl → CSCC(=O)NC(F)Cl + Cl  -29.0
CCCN(C)C(=O)CCl + O → CCCN(C)C(=O)CO + Cl  0.7